Distorted molecules: computed positions (Å) and forces (kJ/mol/Å, ±0.9); atoms in the order of the SMILES, hydrogens last

# CO/C=C/C=C\C=C/[C@@H]1CO1

Energy above the relaxed shape: 463.4 kJ/mol

23
positions, forces
C 1.761 2.459 -0.656 -372.1 102.8 -438.3
O 2.284 2.080 0.449 372.6 -125.3 656.1
C 2.166 0.826 1.001 -431.1 96.0 -760.6
C 1.443 -0.136 0.404 -383.1 -185.3 -248.0
C 1.137 -1.588 1.017 961.5 1329.3 439.0
C 0.379 -2.448 0.711 -728.8 -705.3 -450.4
C -0.430 -2.285 -0.557 -198.4 -35.8 134.0
C -1.405 -1.333 -0.817 -45.1 -179.9 -327.1
C -1.643 -0.137 0.005 -198.1 70.2 -380.5
C -2.840 0.672 -0.263 12.9 52.8 -206.4
O -1.577 1.231 -0.770 -5.4 -215.6 174.4
H 1.995 3.502 -0.949 29.3 -57.3 56.2
H 2.040 1.797 -1.459 13.9 -21.5 -80.1
H 0.655 2.402 -0.580 19.1 13.1 -40.1
H 2.613 0.668 1.816 364.4 -53.8 598.7
H 0.701 0.102 -0.537 244.8 -26.8 215.9
H 1.705 -1.386 1.939 -6.5 -183.0 11.7
H 0.368 -3.405 1.214 -41.8 -2.5 2.1
H -0.446 -3.273 -0.982 -31.6 14.9 -126.6
H -2.178 -1.492 -1.911 252.3 54.8 341.7
H -1.341 -0.314 0.959 135.1 74.3 261.1
H -3.491 0.356 -1.179 72.7 56.8 209.7
H -3.208 1.346 0.525 -36.7 -73.1 -42.2

# CC(=O)C[C@@H]1C[C@@H]1[SiH3]

Energy above the relaxed shape: 617.2 kJ/mol

20
positions, forces
C -2.370 1.038 -1.115 -234.1 157.0 -505.5
C -1.048 0.522 -1.467 -2407.9 -935.3 2805.7
O -0.374 0.703 -2.158 2475.1 784.3 -2670.4
C -0.782 -0.670 -0.366 264.8 -88.8 -93.5
C 0.812 -0.974 -0.577 -265.7 37.1 673.8
C 1.510 -1.756 0.692 -253.8 160.1 -54.1
C 1.894 -0.329 0.299 -694.1 47.6 387.6
Si 1.301 1.217 1.473 221.9 -478.5 159.9
H -2.743 1.805 -1.878 34.3 -106.4 41.2
H -2.482 1.582 -0.295 53.0 197.1 393.9
H -3.128 0.293 -1.025 -18.6 -85.9 -22.4
H -1.409 -1.582 -0.583 65.8 77.6 -12.6
H -0.995 -0.458 0.701 21.2 29.2 -60.6
H 1.202 -1.294 -1.427 86.8 -132.5 -374.8
H 0.715 -1.857 1.627 254.7 -23.7 -250.3
H 2.109 -2.520 0.203 -2.6 -34.2 120.2
H 2.688 -0.174 -0.214 524.2 85.3 -276.1
H 0.211 0.730 2.434 70.7 19.2 -43.7
H 0.750 2.217 0.794 -124.4 277.0 -193.8
H 2.560 1.581 2.240 -71.4 13.9 -24.9

# C[C@@H]1COC(=O)[C@H]1Br

Energy above the relaxed shape: 111.4 kJ/mol

15
positions, forces
C -0.172 -1.559 -0.403 190.9 -150.0 -549.9
C 0.060 -0.078 -0.748 162.5 -169.7 265.0
C 1.353 0.389 0.053 -188.3 400.9 -226.9
O 0.920 0.717 1.373 -26.5 -23.6 -0.1
C -0.402 0.875 1.382 -309.4 28.3 187.7
O -1.086 1.114 2.386 196.9 -49.0 -229.1
C -0.999 0.654 -0.045 339.2 271.7 104.7
Br -1.163 2.424 -0.840 -12.0 42.7 -2.0
H -0.079 -1.769 0.582 -66.5 -43.7 311.1
H 0.734 -2.260 -0.825 -188.2 174.2 55.6
H -1.067 -1.926 -0.978 60.4 14.6 121.2
H 0.101 0.116 -1.771 24.2 16.6 -148.2
H 2.096 -0.309 0.113 175.2 -165.8 7.8
H 1.721 1.401 -0.426 -35.3 -198.4 82.1
H -1.927 0.286 -0.068 -323.1 -148.7 21.0

# COC(CCCO)(OC)C(F)F

Energy above the relaxed shape: 24.2 kJ/mol

26
positions, forces
C -2.453 -0.128 -0.436 151.2 493.7 292.9
O -0.998 -0.093 -0.470 -29.1 -52.6 -45.8
C -0.269 0.609 0.502 -31.9 -4.3 2.4
C 1.214 0.310 0.262 1.1 -3.0 0.0
C 1.656 0.242 -1.208 -1.0 1.0 -0.9
C 1.901 -1.185 -1.669 1.3 -1.9 -1.5
O 0.807 -2.049 -1.412 2.0 -2.1 -1.3
O -0.677 0.295 1.805 -1.1 1.0 0.7
C -0.543 -1.071 2.183 -1.2 0.5 -0.6
C -0.503 2.125 0.446 -3.5 -2.2 -0.5
F -0.166 2.601 -0.777 0.2 0.6 -0.7
F -1.803 2.440 0.650 -0.8 -3.9 -1.9
H -2.771 -0.949 -0.908 -95.9 -292.4 -167.7
H -2.761 -0.070 0.639 2.3 -39.6 -90.4
H -2.814 0.829 -0.893 6.3 -101.7 10.7
H 1.783 1.063 0.808 -1.2 0.4 0.0
H 1.429 -0.647 0.736 -0.3 1.1 -1.3
H 2.580 0.805 -1.345 -0.7 -0.7 0.1
H 0.909 0.706 -1.849 1.0 0.1 0.7
H 2.763 -1.603 -1.145 0.0 0.3 1.0
H 2.134 -1.185 -2.738 0.1 0.2 0.0
H 0.022 -1.500 -1.308 -1.9 4.3 2.3
H -0.761 -1.736 1.349 0.4 0.2 0.3
H 0.458 -1.280 2.558 1.6 -0.3 0.4
H -1.262 -1.236 2.979 0.0 0.0 0.2
H 0.093 2.635 1.200 1.3 1.3 0.9

# O=C(/C=C(\O)Br)CC1CC1

Energy above the relaxed shape: 228.3 kJ/mol

19
positions, forces
O -0.100 -0.035 1.970 759.2 -134.5 1389.4
C -0.633 0.024 1.027 -662.6 310.3 -1476.5
C -1.688 -0.839 0.545 -3.8 -70.0 36.4
C -2.038 -1.869 1.304 166.4 -52.1 402.3
O -1.454 -2.101 2.588 30.2 198.6 -270.6
Br -3.329 -3.082 0.936 -84.0 -80.2 -36.7
C -0.271 1.152 0.009 268.9 -8.3 -17.7
C 0.581 0.650 -1.156 4.2 -377.3 -87.5
C 1.714 1.372 -1.788 -20.9 -141.5 123.4
C 2.078 0.193 -0.845 -353.6 555.7 181.0
H -2.155 -0.758 -0.389 -29.2 49.4 -104.6
H -0.729 -1.317 2.621 -157.0 -175.4 16.3
H -1.097 1.624 -0.443 -121.3 74.6 -0.4
H 0.451 1.864 0.480 -110.4 -18.7 22.6
H 0.045 -0.120 -1.829 79.8 130.0 98.1
H 1.920 1.307 -2.832 -3.3 -23.5 -39.7
H 1.832 2.304 -1.369 58.7 198.0 58.2
H 2.414 0.380 0.179 -3.7 22.7 -51.4
H 2.452 -0.581 -1.280 182.4 -457.7 -242.4

# N#Cc1ccc([C@@H]2CC[C@H]([C@@H]3CO3)C2=O)cc1

Energy above the relaxed shape: 259.7 kJ/mol

30
positions, forces
N 3.565 -5.285 -1.112 -154.9 196.7 114.5
C 2.892 -4.407 -0.686 131.3 -153.9 -142.2
C 2.062 -3.277 -0.294 195.2 -426.6 111.0
C 1.769 -2.304 -1.102 48.2 223.8 -447.6
C 1.004 -1.292 -0.608 -106.5 577.3 -654.9
C 0.418 -1.160 0.540 -7.1 -186.7 631.8
C -0.414 0.014 1.068 -76.1 -373.1 -82.1
C -1.789 0.085 0.302 323.9 421.8 201.8
C -2.105 1.593 0.543 -57.9 -32.5 195.5
C -0.749 2.353 0.482 -69.3 -90.5 236.0
C -0.287 2.815 -0.807 -210.3 70.6 -224.5
C -1.216 3.387 -1.802 -321.4 70.2 136.7
O -0.815 2.081 -1.956 109.0 -116.4 3.9
C 0.240 1.279 0.958 413.6 373.4 -76.0
O 1.470 1.566 1.080 -347.7 -134.4 -4.4
C 0.797 -2.258 1.447 -168.7 172.5 5.0
C 1.567 -3.288 0.975 -100.0 7.6 248.6
H 2.134 -2.279 -2.171 -43.2 3.7 146.9
H 0.741 -0.285 -1.368 96.0 -296.4 166.7
H -0.598 -0.105 2.130 -10.1 -35.2 34.4
H -1.534 0.050 -0.683 26.3 -75.7 -275.0
H -2.499 -0.562 0.616 -197.2 -195.4 85.8
H -2.606 1.667 1.595 96.0 24.5 -168.7
H -2.804 1.927 -0.180 -69.3 49.3 -53.9
H -0.674 3.216 1.164 -19.5 -35.2 -3.8
H 0.689 3.193 -0.872 138.5 -11.1 -12.6
H -2.359 3.562 -1.585 216.9 -48.7 -8.7
H -0.891 4.061 -2.534 73.9 85.8 -85.9
H 0.384 -2.225 2.485 52.9 -32.0 -92.3
H 1.728 -4.113 1.635 37.6 -33.8 14.1